## Conformers, calculated (gas phase, atoms numbered as in the SMILES, hydrogens last, ±0.1 kcal/mol)

### CC(C)[C@@H]1C[C@H](C#Cn2nnc([N+](=O)[O-])n2)CO1

conformer  shape                                    relative energy (kcal/mol)
1          C1-C2-C4-C5 -61°; N11-C12-N13-O14 -180°  0.00
2          C1-C2-C4-C5 -60°; N11-C12-N13-O14 180°   0.03
3          C1-C2-C4-C5 177°; N11-C12-N13-O14 -1°    0.04
4          C1-C2-C4-C5 -60°; N11-C12-N13-O14 -1°    0.08
5          C1-C2-C4-C5 -60°; N11-C12-N13-O14 1°     0.09

### CC(C)[C@@H]1C[C@@H](/C(=N\c2csnn2)NN)[C@@H]2C[C@@H](O)O[C@H]2S1

conformer  shape                                                                                                                                                                               relative energy (kcal/mol)
1          C1-C2-C4-C5 74°; C5-C6-C7-N8 -102°; C7-N8-C9-C10 130°; C6-C7-N14-N15 -169°; C7-N14-N15-H36 31°; C2 on C4 axial; C7 on C6 equatorial; C17 on C16 equatorial; O20 on C21 equatorial   0.00
2          C1-C2-C4-C5 -178°; C5-C6-C7-N8 -148°; C7-N8-C9-C10 -134°; C6-C7-N14-N15 -174°; C7-N14-N15-H36 30°                                                                                   1.28
3          C1-C2-C4-C5 -76°; C5-C6-C7-N8 -131°; C7-N8-C9-C10 -132°; C6-C7-N14-N15 169°; C7-N14-N15-H36 -29°                                                                                    1.56
4          C1-C2-C4-C5 -166°; C5-C6-C7-N8 42°; C7-N8-C9-C10 -126°; C6-C7-N14-N15 -167°; C7-N14-N15-H36 30°; C2 on C4 axial; C7 on C6 equatorial; C17 on C16 equatorial; O20 on C21 equatorial  1.62

### CC(C)[C@@H]1C[C@@H](/C(=N\c2csnn2)NN)[C@@H]2C[C@H](O)O[C@H]2S1

conformer  shape                                                                                             relative energy (kcal/mol)
1          C1-C2-C4-C5 -76°; C5-C6-C7-N8 -99°; C7-N8-C9-C10 -136°; C6-C7-N14-N15 -167°; C7-N14-N15-H36 -88°  0.00
2          C1-C2-C4-C5 56°; C5-C6-C7-N8 -98°; C7-N8-C9-C10 -137°; C6-C7-N14-N15 -167°; C7-N14-N15-H36 -88°   0.01
3          C1-C2-C4-C5 58°; C5-C6-C7-N8 51°; C7-N8-C9-C10 -112°; C6-C7-N14-N15 -169°; C7-N14-N15-H36 -81°    0.14
4          C1-C2-C4-C5 67°; C5-C6-C7-N8 84°; C7-N8-C9-C10 129°; C6-C7-N14-N15 170°; C7-N14-N15-H36 -34°      0.38
5          C1-C2-C4-C5 56°; C5-C6-C7-N8 -101°; C7-N8-C9-C10 -136°; C6-C7-N14-N15 -168°; C7-N14-N15-H36 -86°  2.35

### CC(C)[C@@H]1C[C@@H](C(=O)[C@@H](N)[C@@H]2CNCOC2)CC[C@H]2OCC[C@@H]2C1

conformer  shape                                                                                                                relative energy (kcal/mol)
1          C1-C2-C4-C5 61°; C5-C6-C7-O8 92°; C6-C7-C9-N10 158°; C7-C9-N10-H37 35°; C7-C9-C11-C12 -71°; C9 on C11 equatorial     0.00
2          C1-C2-C4-C5 73°; C5-C6-C7-O8 114°; C6-C7-C9-N10 138°; C7-C9-N10-H37 -68°; C7-C9-C11-C12 174°; C9 on C11 equatorial   3.71
3          C1-C2-C4-C5 -42°; C5-C6-C7-O8 101°; C6-C7-C9-N10 130°; C7-C9-N10-H37 170°; C7-C9-C11-C12 178°; C9 on C11 equatorial  4.94
4          C1-C2-C4-C5 76°; C5-C6-C7-O8 108°; C6-C7-C9-N10 -27°; C7-C9-N10-H37 90°; C7-C9-C11-C12 169°; C9 on C11 equatorial    6.44
5          C1-C2-C4-C5 -43°; C5-C6-C7-O8 11°; C6-C7-C9-N10 18°; C7-C9-N10-H37 -163°; C7-C9-C11-C12 -66°; C9 on C11 equatorial   6.64